# Conformers, computed (isolated molecules, atoms numbered as in the SMILES, hydrogens last, ±0.4 kJ/mol)

## CC(=O)NC(=O)c1nnns1

conformer: shape | ΔE (kJ/mol)
1: C1-C2-N4-C5 0°; C2-N4-C5-O6 0°; N4-C5-C7-N8 0° | 0.00
2: C1-C2-N4-C5 -179°; C2-N4-C5-O6 0°; N4-C5-C7-N8 0° | 16.75
3: C1-C2-N4-C5 0°; C2-N4-C5-O6 0°; N4-C5-C7-N8 179° | 32.62

## C=CC(=C=O)CO

1: C1-C2-C3-C4 -177°; C2-C3-C6-O7 -67°; C3-C6-O7-H13 -52° | 0.00
2: C1-C2-C3-C4 -180°; C2-C3-C6-O7 180°; C3-C6-O7-H13 178° | 6.34
3: C1-C2-C3-C4 -174°; C2-C3-C6-O7 -73°; C3-C6-O7-H13 176° | 6.42
4: C1-C2-C3-C4 4°; C2-C3-C6-O7 -63°; C3-C6-O7-H13 -55° | 6.79
5: C1-C2-C3-C4 -24°; C2-C3-C6-O7 -79°; C3-C6-O7-H13 49° | 9.51

## CC(C)(C)[P@H]CCl

1: C1-C2-P5-C6 -90°; C2-P5-C6-Cl7 77° | 0.00
2: C1-C2-P5-C6 52°; C2-P5-C6-Cl7 -170° | 2.06